Computed conformers of CC(C)Oc1cc(O)c(Br)c(C(F)(F)C[N+](=O)[O-])c1N(C)C (gas phase, atoms numbered as in the SMILES, hydrogens last, machine-learned potential, ±0.4 kJ/mol)

conformer  shape                                                                                             relative energy (kJ/mol)
1          C1-C2-O4-C5 -163°; C2-O4-C5-C6 7°; C6-C7-O8-H31 179°; C9-C11-C12-F13 -12°; C11-C12-C15-N16 -57°   0.0
2          C1-C2-O4-C5 -164°; C2-O4-C5-C6 8°; C6-C7-O8-H31 -179°; C9-C11-C12-F13 35°; C11-C12-C15-N16 -57°   4.9
3          C1-C2-O4-C5 77°; C2-O4-C5-C6 4°; C6-C7-O8-H31 -179°; C9-C11-C12-F13 130°; C11-C12-C15-N16 -179°   7.3
4          C1-C2-O4-C5 -163°; C2-O4-C5-C6 6°; C6-C7-O8-H31 179°; C9-C11-C12-F13 -14°; C11-C12-C15-N16 -178°  7.4